**Reaction enthalpies from bond strengths (calculated, gas phase, 298.15 K, bond dissociation enthalpies in kJ/mol, ±2 kJ/mol)**

C#CCC(=O)OCC(=O)O + CCl (chloromethane) → C (methane) + C#CC(Cl)C(=O)OCC(=O)O: ΔH 11 kJ/mol
  broken: H-C in C#CCC(=O)OCC(=O)O 359, C-Cl in CCl (chloromethane) 350
  formed: H-C in C (methane) 438, C-Cl in C#CC(Cl)C(=O)OCC(=O)O 260